# Reaction thermochemistry, calculated (isolated molecules, 298.15 K, machine-learned potential, ±0.7 kcal/mol)

reaction	type	heat of reaction (kcal/mol)	ΔG (kcal/mol)
CC#CC(=O)C1CO1 + O (water) -> CC#CC(=O)C(O)CO	opening of the epoxide with water	-25.9	-14.8
CC#CC(=O)C1CO1 + CN (methylamine) -> CC#CC(=NC)C1CO1 + O (water)	imine formation with methylamine	-6.2	-5.1
C[SiH2]P(C)C + ClCl (chlorine) -> CP(C)[SiH2]CCl + Cl (hydrogen chloride)	chlorination of a saturated carbon	-24.4	-23.7
C[SiH2]P(C)C + ClCl (chlorine) -> C[SiH2]P(C)CCl + Cl (hydrogen chloride)	chlorination of a saturated carbon	-26.9	-26.2
SC1CCCCN1 + ClCl (chlorine) -> SC1NCCCC1Cl + Cl (hydrogen chloride)	chlorination of a saturated carbon	-30.3	-29.7
SC1CCCCN1 + ClCl (chlorine) -> SC1CC(Cl)CCN1 + Cl (hydrogen chloride)	chlorination of a saturated carbon	-31.5	-30.8
C=COC(C=C)C1CCC1 + C (methane) -> C=CCOC=C + CC1CCC1 (methylcyclobutane)	exchange of groups with methane	6.2	3.8
C=COC(C=C)C1CCC1 + [H][H] (hydrogen) -> C=COC(CC)C1CCC1	hydrogenation of the C=C bond	-30.6	-22.1
C=C(COC=CNC(C)=O)S(C)=O + Cl (hydrogen chloride) -> CC(=O)NC=COCC(CCl)S(C)=O	addition of hydrogen chloride to the C=C bond	-11.3	-1.1
C=C(COC=CNC(C)=O)S(C)=O + Br (hydrogen bromide) -> C=C(COCC(Br)NC(C)=O)S(C)=O	addition of hydrogen bromide to the C=C bond	-12.2	-1.2
C=CCC(C)CCc1ccccc1 + Br (hydrogen bromide) -> CC(Br)CC(C)CCc1ccccc1	addition of hydrogen bromide to the C=C bond	-19.3	-7.6
C=CCC(C)CCc1ccccc1 + O (water) -> CC(O)CC(C)CCc1ccccc1	addition of water to the C=C bond	-10.3	1.3
C#CCc1cccc(C[N+](=O)[O-])c1 + O[N+](=O)[O-] (nitric acid) -> C#CCc1cc(C[N+](=O)[O-])ccc1[N+](=O)[O-] + O (water)	nitration of the aromatic ring with nitric acid	-26.8	-25.1
C#CCc1cccc(C[N+](=O)[O-])c1 + C (methane) -> C#CCc1cccc(C)c1 + C[N+](=O)[O-] (nitromethane)	exchange of groups with methane	3.6	0.1
CC(=O)NCC(C)CC(C)C + C (methane) -> CC (ethane) + CCCC(C)CNC(C)=O	exchange of groups with methane	4.5	3.2
CC(=O)NCC(C)CC(C)C + ClCl (chlorine) -> CC(=O)NCC(CCl)CC(C)C + Cl (hydrogen chloride)	chlorination of a saturated carbon	-28.9	-28.3